Computed conformers of O[C@H]1CCC=C1c1ccc(F)cc1 (isolated molecules, atoms numbered as in the SMILES, hydrogens last, ±0.004 eV)

conformer: shape, energy above the lowest (eV)
1: H14-O1-C2-C3 -72°; C5-C6-C7-C8 160°, 0.000
2: H14-O1-C2-C3 -65°; C5-C6-C7-C8 -156°, 0.020
3: H14-O1-C2-C3 63°; C5-C6-C7-C8 23°, 0.077
4: H14-O1-C2-C3 165°; C5-C6-C7-C8 -51°, 0.091